## Conformers, computed (isolated molecules, atoms numbered as in the SMILES, hydrogens last, from a machine-learned potential, ±0.1 kcal/mol)

### CC(C)(C)[C@@H]1CCN(C(N)=O)C(=O)C1

conformer	shape	relative energy (kcal/mol)
1	C1-C2-C5-C6 53°; C7-N8-C9-N10 -178°; N8-C9-N10-H29 -7°; hydrogen bond N10-H···O13 1.81 Å	0.00
2	C1-C2-C5-C6 -50°; C7-N8-C9-N10 -179°; N8-C9-N10-H29 3°; hydrogen bond N10-H···O13 1.84 Å	0.29
3	C1-C2-C5-C6 -54°; C7-N8-C9-N10 -179°; N8-C9-N10-H29 180°; hydrogen bond N10-H···O13 1.84 Å	0.65

### COC(=O)c1cc(N(C)C)cc(CSc2ccnnn2)n1

conformer	shape	relative energy (kcal/mol)
1	C1-O2-C3-O4 -1°; O2-C3-C5-C6 175°; C6-C7-N8-C9 168°; C11-C12-C13-S14 104°; C12-C13-S14-C15 -78°	0.00
2	C1-O2-C3-O4 0°; O2-C3-C5-C6 1°; C6-C7-N8-C9 167°; C11-C12-C13-S14 104°; C12-C13-S14-C15 -80°	1.39
3	C1-O2-C3-O4 0°; O2-C3-C5-C6 -5°; C6-C7-N8-C9 11°; C11-C12-C13-S14 104°; C12-C13-S14-C15 -79°	1.40
4	C1-O2-C3-O4 1°; O2-C3-C5-C6 -170°; C6-C7-N8-C9 -9°; C11-C12-C13-S14 62°; C12-C13-S14-C15 70°	1.56
5	C1-O2-C3-O4 0°; O2-C3-C5-C6 -179°; C6-C7-N8-C9 -12°; C11-C12-C13-S14 99°; C12-C13-S14-C15 -173°	2.80

### C1CN[C@@H]2CCN[C@@]23NCC[C@@H]3C1

conformer	shape	relative energy (kcal/mol)
1	differs in other angles	0.00
2	differs in other angles	0.95
3	differs in other angles	2.72

### C1CN[C@@H]2CCN[C@@]23NCC[C@H]3C1

conformer	shape	relative energy (kcal/mol)
1	differs in other angles	0.00
2	differs in other angles	1.37
3	differs in other angles	2.62
4	differs in other angles	7.78